**Deprotonation enthalpies (calculated, isolated molecules, 298.15 K, ±1.9 kJ/mol)**

N#CCCCN=[N+]=[N-]:

| ion formed | atom | deprotonation enthalpy (kJ/mol) |
| --- | --- | --- |
| N#C[CH-]CCN=[N+]=[N-] | C | 1534.0 |

[N-]=[N+]=NCCB(O)O:

| ion formed | atom | deprotonation enthalpy (kJ/mol) |
| --- | --- | --- |
| [N-]=[N+]=NCCB([O-])O | O | 1457.8 |

[N-]=[N+]=NCCC(N)=O:

| ion formed | atom | deprotonation enthalpy (kJ/mol) |
| --- | --- | --- |
| [N-]=[N+]=NCCC([NH-])=O | N | 1482.8 |

[N-]=[N+]=NCCCCO:

| ion formed | atom | deprotonation enthalpy (kJ/mol) |
| --- | --- | --- |
| [N-]=[N+]=NCCCC[O-] | O | 1539.6 |

[N-]=[N+]=NCCS:

| ion formed | atom | deprotonation enthalpy (kJ/mol) |
| --- | --- | --- |
| [N-]=[N+]=NCC[S-] | S | 1442.3 |

C=CCC(C)OO:

| ion formed | atom | deprotonation enthalpy (kJ/mol) |
| --- | --- | --- |
| C=CCC(C)O[O-] | O | 1534.5 |

CC#CC(C)OO:

| ion formed | atom | deprotonation enthalpy (kJ/mol) |
| --- | --- | --- |
| CC#CC(C)O[O-] | O | 1541.7 |